# Computed conformers (isolated molecules, atoms numbered as in the SMILES, hydrogens last, from a machine-learned potential, ±0.1 kcal/mol)

## O=[N+]([O-])c1ccc(/C=C/[C@H]2C[C@@H]2C2CCC2)cc1

| conformer | shape | relative energy (kcal/mol) |
| --- | --- | --- |
| 1 | O1-N2-C4-C5 179°; C6-C7-C8-C9 8°; C8-C9-C10-C11 148°; C11-C12-C13-C14 94° | 0.00 |
| 2 | O1-N2-C4-C5 180°; C6-C7-C8-C9 -164°; C8-C9-C10-C11 12°; C11-C12-C13-C14 94° | 1.32 |
| 3 | O1-N2-C4-C5 1°; C6-C7-C8-C9 -160°; C8-C9-C10-C11 17°; C11-C12-C13-C14 96° | 2.18 |
| 4 | O1-N2-C4-C5 0°; C6-C7-C8-C9 163°; C8-C9-C10-C11 -90°; C11-C12-C13-C14 95° | 2.35 |
| 5 | O1-N2-C4-C5 -1°; C6-C7-C8-C9 4°; C8-C9-C10-C11 -21°; C11-C12-C13-C14 96° | 2.39 |

## C=CNCC(C)(C)[N@]1[C@H]2[C@H](/N=N/c3ncon3)CCC[C@H]21

| conformer | shape | relative energy (kcal/mol) |
| --- | --- | --- |
| 1 | C1-C2-N3-C4 -14°; C2-N3-C4-C5 -175°; N3-C4-C5-C6 178°; C4-C5-N8-C9 163°; C9-C10-N11-N12 109° | 0.00 |
| 2 | C1-C2-N3-C4 14°; C2-N3-C4-C5 -175°; N3-C4-C5-C6 69°; C4-C5-N8-C9 175°; C9-C10-N11-N12 109° | 1.05 |
| 3 | C1-C2-N3-C4 16°; C2-N3-C4-C5 99°; N3-C4-C5-C6 180°; C4-C5-N8-C9 167°; C9-C10-N11-N12 -22° | 2.13 |
| 4 | C1-C2-N3-C4 13°; C2-N3-C4-C5 -174°; N3-C4-C5-C6 -58°; C4-C5-N8-C9 -76°; C9-C10-N11-N12 114° | 2.67 |
| 5 | C1-C2-N3-C4 154°; C2-N3-C4-C5 -74°; N3-C4-C5-C6 -170°; C4-C5-N8-C9 171°; C9-C10-N11-N12 105° | 3.18 |

## SCOCOCc1ccccc1

| conformer | shape | relative energy (kcal/mol) |
| --- | --- | --- |
| 1 | H13-S1-C2-O3 -68°; S1-C2-O3-C4 -72°; C2-O3-C4-O5 -64°; O3-C4-O5-C6 -63°; C4-O5-C6-C7 93° | 0.00 |
| 2 | H13-S1-C2-O3 68°; S1-C2-O3-C4 71°; C2-O3-C4-O5 65°; O3-C4-O5-C6 68°; C4-O5-C6-C7 178° | 0.30 |
| 3 | H13-S1-C2-O3 76°; S1-C2-O3-C4 -93°; C2-O3-C4-O5 65°; O3-C4-O5-C6 69°; C4-O5-C6-C7 -173° | 0.43 |
| 4 | H13-S1-C2-O3 76°; S1-C2-O3-C4 -168°; C2-O3-C4-O5 70°; O3-C4-O5-C6 63°; C4-O5-C6-C7 -89° | 0.77 |
| 5 | H13-S1-C2-O3 69°; S1-C2-O3-C4 177°; C2-O3-C4-O5 -65°; O3-C4-O5-C6 -63°; C4-O5-C6-C7 -65° | 1.60 |